## Computed conformers (gas phase, atoms numbered as in the SMILES, hydrogens last, ±0.1 kcal/mol)

### N#CCC(=O)O/N=C\CCl

| conformer | shape | energy above the lowest (kcal/mol) |
| --- | --- | --- |
| 1 | C2-C3-C4-O5 171°; C3-C4-O6-N7 -179°; C4-O6-N7-C8 -178°; N7-C8-C9-Cl10 -180° | 0.00 |
| 2 | C2-C3-C4-O5 160°; C3-C4-O6-N7 -179°; C4-O6-N7-C8 -177°; N7-C8-C9-Cl10 178° | 0.04 |
| 3 | C2-C3-C4-O5 -114°; C3-C4-O6-N7 5°; C4-O6-N7-C8 -175°; N7-C8-C9-Cl10 -176° | 0.31 |
| 4 | C2-C3-C4-O5 0°; C3-C4-O6-N7 0°; C4-O6-N7-C8 180°; N7-C8-C9-Cl10 179° | 0.41 |

### Brc1ccccc1/C=N\c1cnc(CN[C@]23CCC[C@H]2CC3)cn1

| conformer | shape | energy above the lowest (kcal/mol) |
| --- | --- | --- |
| 1 | C6-C7-C8-N9 -50°; C8-N9-C10-C11 -71°; N12-C13-C14-N15 97°; C13-C14-N15-C16 -58°; C14-N15-C16-C17 -60° | 0.00 |
| 2 | C6-C7-C8-N9 -46°; C8-N9-C10-C11 133°; N12-C13-C14-N15 -128°; C13-C14-N15-C16 84°; C14-N15-C16-C17 -71° | 0.21 |
| 3 | C6-C7-C8-N9 -47°; C8-N9-C10-C11 133°; N12-C13-C14-N15 63°; C13-C14-N15-C16 60°; C14-N15-C16-C17 60° | 0.79 |
| 4 | C6-C7-C8-N9 -48°; C8-N9-C10-C11 -68°; N12-C13-C14-N15 -36°; C13-C14-N15-C16 -80°; C14-N15-C16-C17 165° | 1.45 |
| 5 | C6-C7-C8-N9 -44°; C8-N9-C10-C11 132°; N12-C13-C14-N15 64°; C13-C14-N15-C16 -168°; C14-N15-C16-C17 174° | 1.50 |

### Brc1ccccc1/C=N\c1cnc(CN[C@]23CCC[C@@H]2CC3)cn1

| conformer | shape | energy above the lowest (kcal/mol) |
| --- | --- | --- |
| 1 | C6-C7-C8-N9 45°; C8-N9-C10-C11 -134°; N12-C13-C14-N15 -61°; C13-C14-N15-C16 165°; C14-N15-C16-C17 -78° | 0.00 |
| 2 | C6-C7-C8-N9 48°; C8-N9-C10-C11 71°; N12-C13-C14-N15 -141°; C13-C14-N15-C16 96°; C14-N15-C16-C17 -74° | 0.01 |
| 3 | C6-C7-C8-N9 -45°; C8-N9-C10-C11 131°; N12-C13-C14-N15 44°; C13-C14-N15-C16 81°; C14-N15-C16-C17 -77° | 0.61 |
| 4 | C6-C7-C8-N9 45°; C8-N9-C10-C11 -133°; N12-C13-C14-N15 151°; C13-C14-N15-C16 172°; C14-N15-C16-C17 -85° | 0.86 |

### C[C@H]1N[C@H](O)C[C@H]([N+](=O)[O-])[C@H]1S(C)(=O)=O

| conformer | shape | energy above the lowest (kcal/mol) |
| --- | --- | --- |
| 1 | N3-C4-O5-H22 -50°; C6-C7-N8-O9 -75°; C7-C11-S12-C13 -82°; C1 on C2 axial; O5 on C4 equatorial; N8 on C7 equatorial; S12 on C11 equatorial | 0.00 |
| 2 | N3-C4-O5-H22 54°; C6-C7-N8-O9 106°; C7-C11-S12-C13 -79°; C1 on C2 axial; O5 on C4 equatorial; N8 on C7 equatorial; S12 on C11 equatorial | 0.13 |
| 3 | N3-C4-O5-H22 -161°; C6-C7-N8-O9 -146°; C7-C11-S12-C13 -148°; C1 on C2 equatorial; O5 on C4 axial; N8 on C7 axial; S12 on C11 axial; hydrogen bond N3-H···O15 2.27 Å | 0.57 |
| 4 | N3-C4-O5-H22 46°; C6-C7-N8-O9 -131°; C7-C11-S12-C13 -46°; C1 on C2 equatorial; O5 on C4 axial; N8 on C7 axial; S12 on C11 axial | 0.78 |

### C[C@H]1N[C@H](O)C[C@@H]([N+](=O)[O-])[C@H]1S(C)(=O)=O

| conformer | shape | energy above the lowest (kcal/mol) |
| --- | --- | --- |
| 1 | N3-C4-O5-H22 48°; C6-C7-N8-O9 -20°; C7-C11-S12-C13 -137°; C1 on C2 equatorial; O5 on C4 axial; N8 on C7 equatorial; S12 on C11 axial; hydrogen bond N3-H···O15 2.24 Å | 0.00 |
| 2 | N3-C4-O5-H22 47°; C6-C7-N8-O9 -4°; C7-C11-S12-C13 -45°; C1 on C2 equatorial; O5 on C4 axial; N8 on C7 equatorial; S12 on C11 axial; hydrogen bond N3-H···O14 2.27 Å | 0.29 |
| 3 | N3-C4-O5-H22 67°; C6-C7-N8-O9 -172°; C7-C11-S12-C13 -73°; C1 on C2 equatorial; O5 on C4 axial; N8 on C7 equatorial; S12 on C11 axial | 4.12 |
| 4 | N3-C4-O5-H22 70°; C6-C7-N8-O9 -180°; C7-C11-S12-C13 84°; C1 on C2 equatorial; O5 on C4 axial; N8 on C7 equatorial; S12 on C11 axial | 4.64 |
| 5 | N3-C4-O5-H22 -68°; C6-C7-N8-O9 -3°; C7-C11-S12-C13 85°; C1 on C2 equatorial; O5 on C4 axial; N8 on C7 equatorial; S12 on C11 axial | 6.84 |

### C[C@H]1N[C@@H](O)C[C@H]([N+](=O)[O-])[C@H]1S(C)(=O)=O

| conformer | shape | energy above the lowest (kcal/mol) |
| --- | --- | --- |
| 1 | N3-C4-O5-H22 -51°; C6-C7-N8-O9 -149°; C7-C11-S12-C13 -148°; C1 on C2 equatorial; O5 on C4 equatorial; N8 on C7 axial; S12 on C11 axial; hydrogen bond N3-H···O15 2.24 Å | 0.00 |
| 2 | N3-C4-O5-H22 -52°; C6-C7-N8-O9 -179°; C7-C11-S12-C13 -48°; C1 on C2 equatorial; O5 on C4 equatorial; N8 on C7 axial; S12 on C11 axial | 2.40 |
| 3 | N3-C4-O5-H22 -165°; C6-C7-N8-O9 -75°; C7-C11-S12-C13 -83°; C1 on C2 axial; O5 on C4 axial; N8 on C7 equatorial; S12 on C11 equatorial | 2.42 |
| 4 | N3-C4-O5-H22 53°; C6-C7-N8-O9 -10°; C7-C11-S12-C13 -83°; C1 on C2 equatorial; O5 on C4 equatorial; N8 on C7 axial; S12 on C11 axial | 3.39 |
| 5 | N3-C4-O5-H22 -64°; C6-C7-N8-O9 -54°; C7-C11-S12-C13 43°; C1 on C2 axial; O5 on C4 axial; N8 on C7 equatorial; S12 on C11 equatorial | 3.90 |